Geometry and vibrations, calculated (isolated molecules, Å, at the energy minimum)

**CC(C)(C)NCc1nnns1, C6H12N4S**

Harmonic vibrations (cm^-1): 37, 40, 82, 134, 211, 225, 254, 273, 285, 299, 347, 364, 452, 468, 485, 548, 603, 659, 699, 730, 780, 782, 925, 931, 937, 948, 962, 1011, 1037, 1051, 1067, 1136, 1221, 1242, 1256, 1277, 1286, 1313, 1358, 1403, 1407, 1429, 1482, 1485, 1490, 1492, 1500, 1503, 1512, 1525, 1527, 3023, 3029, 3032, 3041, 3090, 3105, 3109, 3111, 3116, 3125, 3130, 3498
Zero-point energy: 496 kJ/mol
Entropy at 298.15 K (vibrations below 60 cm^-1 counted as 60): 444.4 J/(mol K)
Rotational constants (GHz): 2.435, 0.476, 0.438

23
CC(C)(C)NCc1nnns1 C6H12N4S
H 1.7632 0.9083 1.6516
C 0.8837 0.7162 -0.3227
C 0.0619 1.5619 -1.2889
C -1.0206 -0.4245 0.8035
H 2.8039 -0.2829 -0.3150
H 0.6195 2.4566 -1.5646
H 2.7562 1.1827 -1.2941
S -1.7815 -2.6714 -0.7047
H -1.6149 0.4273 0.4719
C -1.8591 -1.6495 0.6486
N -2.9948 -3.6287 -0.0519
H 0.2789 1.8462 1.4408
N -2.7516 -2.0530 1.5130
C 2.1855 0.3043 -0.9966
H 1.9792 -0.2965 -1.8812
H 0.8002 -1.1971 0.3748
H -0.8165 -0.2787 1.8684
C 1.1912 1.5127 0.9460
H 1.7787 2.3984 0.7047
H -0.8793 1.8891 -0.8476
N -3.3818 -3.1791 1.0800
N 0.1558 -0.5362 -0.0446
H -0.1580 0.9938 -2.1914

**FC(F)(F)O[C@@H]1CCS[C@H]2CC[C@H]21, C8H11F3OS**

Harmonic vibrations (cm^-1): 27, 61, 64, 146, 176, 189, 245, 294, 331, 348, 408, 424, 487, 488, 601, 625, 637, 654, 692, 711, 725, 779, 863, 898, 904, 924, 943, 973, 984, 1014, 1038, 1067, 1078, 1095, 1158, 1174, 1189, 1199, 1214, 1241, 1263, 1268, 1271, 1277, 1302, 1321, 1331, 1364, 1386, 1401, 1424, 1473, 1478, 1484, 1501, 3047, 3064, 3066, 3068, 3077, 3080, 3098, 3098, 3122, 3128, 3143
Zero-point energy: 494 kJ/mol
Entropy at 298.15 K (vibrations below 60 cm^-1 counted as 60): 450.0 J/(mol K)
Rotational constants (GHz): 1.315, 0.443, 0.389

24
FC(F)(F)O[C@@H]1CCS[C@H]2CC[C@H]21 C8H11F3OS
H -1.6135 -0.6362 2.7826
C 0.8097 -1.5549 0.1227
C -0.3209 -1.2650 -1.6947
H -0.2619 -1.0132 -2.7505
C 0.5968 -2.3897 -1.1628
H 0.0037 0.0126 2.5229
H -2.2268 -0.0216 0.4306
H -0.7755 1.4690 -0.8556
H 1.2876 0.0762 -1.1862
O 0.6501 1.6428 0.6505
F -0.1182 3.6375 0.0322
C 0.9442 2.8214 0.1067
C -1.4018 0.4752 0.9428
C -0.3391 0.8468 -0.0731
C -0.8550 -0.4388 2.0274
F 1.4188 2.7143 -1.1445
H 1.5211 -2.4499 -1.7357
C 0.3898 -0.3162 -0.7061
F 1.8652 3.4129 0.8470
H 1.8035 -1.5379 0.5631
H -1.3571 -1.4427 -1.4152
H -1.7830 1.3985 1.3819
H 0.1741 -3.3842 -1.0444
S -0.4117 -2.0570 1.3585

**Nc1ccc(CB[N+](=O)[O-])cc1, C7H9BN2O2**

Harmonic vibrations (cm^-1): 30, 47, 63, 114, 142, 207, 239, 304, 323, 331, 405, 415, 471, 516, 565, 596, 638, 651, 728, 743, 806, 829, 832, 850, 860, 953, 954, 972, 1011, 1032, 1078, 1111, 1149, 1166, 1195, 1205, 1238, 1316, 1343, 1360, 1442, 1474, 1474, 1551, 1565, 1628, 1654, 1673, 2717, 3087, 3152, 3170, 3177, 3186, 3194, 3574, 3679
Zero-point energy: 420 kJ/mol
Entropy at 298.15 K (vibrations below 60 cm^-1 counted as 60): 445.7 J/(mol K)
Rotational constants (GHz): 2.207, 0.505, 0.452

21
Nc1ccc(CB[N+](=O)[O-])cc1 C7H9BN2O2
C 0.3561 -0.5733 -0.9392
H 3.8238 -1.0731 0.8915
H -2.0260 2.1642 0.3548
N -1.4346 2.2109 -1.8477
C -2.1178 -0.0431 -0.6735
C -0.5455 -0.4612 1.2773
H -1.3820 -0.3052 1.9465
N 3.0413 -1.2912 1.4846
O -2.4401 2.6944 -2.3830
H 3.1973 -0.9990 2.4342
H -2.2384 -0.4451 -1.6759
C -0.7480 -0.3887 -0.1035
C 0.7033 -0.7447 1.8061
H -2.9066 -0.4122 -0.0240
B -1.9064 1.4825 -0.6024
O -0.2965 2.3100 -2.2719
C 1.6075 -0.8582 -0.4186
H 0.2346 -0.4940 -2.0109
H 2.4456 -1.0121 -1.0855
C 1.7988 -0.9476 0.9627
H 0.8336 -0.8133 2.8782

**COC(=O)c1cccc(NCC(C)C)c1, C12H17NO2**

Harmonic vibrations (cm^-1): 34, 40, 45, 58, 111, 131, 162, 192, 207, 217, 224, 255, 291, 318, 348, 356, 393, 421, 437, 468, 503, 531, 565, 621, 679, 697, 766, 802, 817, 833, 878, 897, 915, 931, 937, 962, 979, 988, 1010, 1039, 1098, 1115, 1141, 1164, 1181, 1186, 1187, 1205, 1224, 1273, 1286, 1320, 1328, 1336, 1365, 1381, 1398, 1409, 1424, 1470, 1483, 1493, 1496, 1497, 1506, 1509, 1510, 1512, 1519, 1551, 1638, 1659, 1774, 3023, 3025, 3034, 3043, 3064, 3082, 3095, 3101, 3110, 3113, 3146, 3166, 3178, 3195, 3220, 3231, 3618
Zero-point energy: 719 kJ/mol
Entropy at 298.15 K (vibrations below 60 cm^-1 counted as 60): 523.5 J/(mol K)
Rotational constants (GHz): 0.921, 0.331, 0.263

32
COC(=O)c1cccc(NCC(C)C)c1 C12H17NO2
H 0.3992 1.0658 -0.0551
C 0.6693 0.1428 -0.5448
H -1.0094 1.1351 4.2524
C 0.5456 0.0783 -1.9310
C -0.4564 2.3163 -4.6520
H 1.8258 -2.9884 0.0071
H 1.4134 -1.8244 1.9691
H 1.5844 -3.0933 -2.4330
H -0.4252 2.0525 -5.7028
C 1.4591 -2.1256 -0.5353
H -2.3714 -1.4374 3.0755
N 1.3309 -0.9165 1.5454
C 1.1342 -0.9595 0.1743
H 0.9567 1.0676 2.0169
H -0.9133 -2.2033 2.4600
O 0.0054 1.1577 -3.9526
H 0.7650 -1.1165 -3.7026
H -1.4692 2.5651 -4.3464
O -0.2842 2.3139 -2.0541
C 1.3275 -2.1811 -1.9130
C 0.6692 0.0756 2.3694
H 1.0748 -0.0227 3.3787
H -0.9110 -1.4537 4.0628
C 0.8702 -1.0800 -2.6302
H -1.2458 0.0281 1.4163
C 0.0470 1.2989 -2.6181
H -1.1419 2.0945 2.7764
C -1.4078 1.1421 3.2354
H -2.4941 1.0931 3.3029
C -0.8558 -0.0298 2.4359
C -1.2853 -1.3589 3.0408
H 0.1931 3.1636 -4.4482

**C=C(CO/C=C/CC(=O)O)Cc1ccccc1, C14H16O3**

Harmonic vibrations (cm^-1): 20, 33, 38, 54, 60, 70, 108, 117, 184, 209, 254, 287, 306, 322, 355, 383, 413, 438, 458, 479, 520, 561, 597, 628, 630, 660, 681, 711, 725, 756, 808, 837, 856, 865, 889, 925, 930, 935, 951, 965, 986, 992, 1009, 1014, 1019, 1048, 1052, 1101, 1130, 1154, 1170, 1179, 1198, 1206, 1223, 1244, 1282, 1299, 1306, 1314, 1336, 1344, 1367, 1371, 1413, 1423, 1445, 1460, 1481, 1488, 1502, 1531, 1632, 1651, 1710, 1721, 1816, 3024, 3028, 3030, 3079, 3084, 3096, 3151, 3167, 3181, 3185, 3187, 3196, 3206, 3211, 3244, 3771
Zero-point energy: 715 kJ/mol
Entropy at 298.15 K (vibrations below 60 cm^-1 counted as 60): 546.2 J/(mol K)
Rotational constants (GHz): 0.534, 0.372, 0.263

33
C=C(CO/C=C/CC(=O)O)Cc1ccccc1 C14H16O3
C -2.5773 0.3826 0.0905
H 1.2573 4.1631 0.3957
H 3.3565 -0.9369 0.4557
H -2.3008 2.3600 1.9539
H 0.7822 -0.4856 0.2986
H -3.1613 0.5078 -0.8221
O -0.6085 -2.6017 1.3582
C 2.6685 -1.5343 -0.1503
C 2.8044 -1.0092 -1.5563
C -1.9848 -1.0014 0.1022
H -0.7299 -0.5853 1.7897
H -1.5560 -2.7864 -0.9263
H -2.1403 -1.5808 2.1452
H 3.0501 -2.5549 -0.1240
C -1.5157 1.4573 0.1747
H -0.5416 4.0855 2.0940
O 1.9932 -0.3506 -2.1520
C 0.4837 3.4108 0.3327
C 0.6453 -2.5221 0.8470
C -2.0108 -1.8071 -0.9570
H 1.2826 2.4903 -1.4416
C -1.5183 2.3938 1.2062
C 1.2691 -1.4473 0.3635
C -1.3548 -1.3993 1.4101
H -3.2652 0.4998 0.9322
H -0.4608 0.7715 -1.5692
C -0.4971 1.5091 -0.7782
H 4.0192 -0.9461 -2.9709
H 1.1229 -3.4927 0.8799
C -0.5265 3.3671 1.2863
O 3.9992 -1.3411 -2.0903
C 0.4963 2.4774 -0.6997
H -2.4811 -1.4931 -1.8785